# Enthalpies of homolysis (calculated, isolated molecules, 298.15 K, ±0.03 eV)

## COC(=O)C1CC(OC(C)=O)CCC1=O

bond: radicals formed, enthalpy of homolysis (eV)
- C-O: COC(=O)C1CC([O])CCC1=O + acetyl radical (C[C]=O), 4.392
- C-H: COC(=O)C1[CH]C(OC(C)=O)CCC1=O + hydrogen atom ([H]), 4.361
- C-H: COC(=O)C1C[C](OC(C)=O)CCC1=O + hydrogen atom ([H]), 4.346
- C-O: methoxy radical (C[O]) + CC(=O)OC1CCC(=O)C([C]=O)C1, 4.337
- C-H: [CH2]OC(=O)C1CC(OC(C)=O)CCC1=O + hydrogen atom ([H]), 4.330
- C-H: COC(=O)C1CC(OC(C)=O)[CH]CC1=O + hydrogen atom ([H]), 4.327
- C-H: [CH2]C(=O)OC1CCC(=O)C(C(=O)OC)C1 + hydrogen atom ([H]), 4.272
- C-C: COC(=O)C1CC(O[C]=O)CCC1=O + methyl radical ([CH3]), 4.088
- C-H: COC(=O)[C]1CC(OC(C)=O)CCC1=O + hydrogen atom ([H]), 4.007
- C-H: COC(=O)C1CC(OC(C)=O)C[CH]C1=O + hydrogen atom ([H]), 3.999
- C-O: COC(=O)C1C[CH]CCC1=O + CC([O])=O, 3.930
- C-O: methyl radical ([CH3]) + CC(=O)OC1CCC(=O)C(C([O])=O)C1, 3.814
- C-C: CO[C]=O + CC(=O)OC1C[CH]C(=O)CC1, 3.637

## COC(=O)C1CC(S(C)(=O)=O)CCC1=O

- C-H: [CH2]S(=O)(=O)C1CCC(=O)C(C(=O)OC)C1 + hydrogen atom ([H]), 4.498
- C-O: methoxy radical (C[O]) + CS(=O)(=O)C1CCC(=O)C([C]=O)C1, 4.403
- C-H: [CH2]OC(=O)C1CC(S(C)(=O)=O)CCC1=O + hydrogen atom ([H]), 4.331
- C-H: COC(=O)C1CC(S(C)(=O)=O)[CH]CC1=O + hydrogen atom ([H]), 4.248
- C-H: COC(=O)C1C[C](S(C)(=O)=O)CCC1=O + hydrogen atom ([H]), 4.219
- C-H: COC(=O)C1[CH]C(S(C)(=O)=O)CCC1=O + hydrogen atom ([H]), 4.204
- C-H: COC(=O)[C]1CC(S(C)(=O)=O)CCC1=O + hydrogen atom ([H]), 4.003
- C-H: COC(=O)C1CC(S(C)(=O)=O)C[CH]C1=O + hydrogen atom ([H]), 3.962
- C-O: methyl radical ([CH3]) + CS(=O)(=O)C1CCC(=O)C(C([O])=O)C1, 3.877
- C-C: CO[C]=O + CS(=O)(=O)C1C[CH]C(=O)CC1, 3.628
- C-S: COC(=O)C1CC([S](=O)=O)CCC1=O + methyl radical ([CH3]), 3.099
- C-S: COC(=O)C1C[CH]CCC1=O + C[S](=O)=O, 3.078

## COC(=O)C1CC(S)CCC1=O

- C-O: methoxy radical (C[O]) + O=[C]C1CC(S)CCC1=O, 4.352
- C-H: [CH2]OC(=O)C1CC(S)CCC1=O + hydrogen atom ([H]), 4.336
- C-H: COC(=O)C1[CH]C(S)CCC1=O + hydrogen atom ([H]), 4.264
- C-H: COC(=O)C1CC(S)[CH]CC1=O + hydrogen atom ([H]), 4.244
- C-H: COC(=O)C1C[C](S)CCC1=O + hydrogen atom ([H]), 4.050
- C-H: COC(=O)[C]1CC(S)CCC1=O + hydrogen atom ([H]), 4.003
- C-H: COC(=O)C1CC(S)C[CH]C1=O + hydrogen atom ([H]), 3.995
- C-O: methyl radical ([CH3]) + [O]C(=O)C1CC(S)CCC1=O, 3.870
- S-H: COC(=O)C1CC([S])CCC1=O + hydrogen atom ([H]), 3.793
- C-C: CO[C]=O + O=C1[CH]CC(S)CC1, 3.619
- C-S: COC(=O)C1C[CH]CCC1=O + sulfanyl radical ([SH]), 3.217

## COC(=O)C1CC([N+](=O)[O-])CCC1=O

- C-O: methoxy radical (C[O]) + O=[C]C1CC([N+](=O)[O-])CCC1=O, 4.443
- C-H: COC(=O)C1CC([N+](=O)[O-])[CH]CC1=O + hydrogen atom ([H]), 4.384
- C-H: [CH2]OC(=O)C1CC([N+](=O)[O-])CCC1=O + hydrogen atom ([H]), 4.337
- C-H: COC(=O)C1[CH]C([N+](=O)[O-])CCC1=O + hydrogen atom ([H]), 4.322
- C-H: COC(=O)C1C[C]([N+](=O)[O-])CCC1=O + hydrogen atom ([H]), 4.159
- C-H: COC(=O)C1CC([N+](=O)[O-])C[CH]C1=O + hydrogen atom ([H]), 4.031
- C-H: COC(=O)[C]1CC([N+](=O)[O-])CCC1=O + hydrogen atom ([H]), 3.996
- C-O: methyl radical ([CH3]) + [O]C(=O)C1CC([N+](=O)[O-])CCC1=O, 3.906
- C-C: CO[C]=O + O=C1[CH]CC([N+](=O)[O-])CC1, 3.637
- C-N: COC(=O)C1C[CH]CCC1=O + O=[N+][O-], 2.666